Computed positions (Å) and forces (eV/Å, ±0.009), distorted molecules. Atoms in the order of the SMILES, hydrogens last

# CC#CCBCCl

Energy above the relaxed shape: 5.003 eV

| atom | x (Å) | y (Å) | z (Å) | Fx (eV/Å) | Fy (eV/Å) | Fz (eV/Å) |
| --- | --- | --- | --- | --- | --- | --- |
| C1 | -1.873 | 0.179 | 2.043 | 1.337 | -12.401 | -4.812 |
| C2 | -0.731 | -0.562 | 1.180 | 1.555 | 1.190 | -1.634 |
| C3 | 0.223 | -0.931 | 0.430 | -3.547 | 1.626 | 3.479 |
| C4 | 1.465 | -1.057 | -0.329 | -8.546 | -1.042 | -7.724 |
| B5 | 1.281 | 0.396 | -0.645 | 1.480 | 0.446 | 0.897 |
| C6 | 0.602 | 1.005 | -1.849 | -9.066 | -1.190 | 6.533 |
| Cl7 | -0.483 | -0.053 | -2.661 | -0.459 | -1.348 | -1.707 |
| H8 | -1.450 | 0.504 | 2.796 | 3.277 | 4.367 | 6.958 |
| H9 | -2.338 | -0.973 | 2.437 | 0.903 | 3.138 | -0.434 |
| H10 | -2.617 | 0.394 | 1.459 | -3.797 | 2.702 | -2.860 |
| H11 | 2.123 | -1.399 | 0.216 | 6.865 | -3.292 | 5.051 |
| H12 | 1.079 | -1.845 | -1.225 | 1.607 | 1.989 | 2.081 |
| H13 | 1.970 | 1.075 | 0.025 | -0.103 | 0.673 | 0.322 |
| H14 | 1.248 | 1.478 | -2.323 | 5.232 | 4.358 | -5.118 |
| H15 | -0.320 | 1.760 | -1.392 | 3.263 | -1.217 | -1.031 |

# O=C(O)Cc1cccnc1S

Energy above the relaxed shape: 1.514 eV

| atom | x (Å) | y (Å) | z (Å) | Fx (eV/Å) | Fy (eV/Å) | Fz (eV/Å) |
| --- | --- | --- | --- | --- | --- | --- |
| O1 | 1.449 | -0.438 | -2.164 | -5.315 | 1.105 | -0.688 |
| C2 | 0.214 | -0.146 | -2.328 | 3.093 | -0.008 | -0.327 |
| O3 | -0.293 | 0.260 | -3.566 | -0.868 | -0.719 | 3.346 |
| C4 | -0.921 | -0.154 | -1.252 | 1.297 | 1.702 | -1.352 |
| C5 | -0.264 | -0.180 | 0.095 | -0.712 | -0.797 | 1.939 |
| C6 | -0.155 | -1.327 | 0.855 | -0.287 | 0.236 | 2.125 |
| C7 | 0.243 | -1.268 | 2.274 | -0.151 | 1.311 | -4.923 |
| C8 | 0.676 | -0.028 | 2.666 | 0.580 | 0.196 | 3.255 |
| N9 | 0.612 | 1.161 | 2.013 | -0.331 | -2.627 | 0.431 |
| C10 | 0.100 | 0.946 | 0.840 | 0.147 | 4.092 | -3.611 |
| S11 | 0.031 | 2.501 | -0.166 | 0.333 | 0.019 | 1.140 |
| H12 | 0.465 | 0.230 | -4.089 | 1.989 | 0.017 | -1.857 |
| H13 | -1.385 | -1.119 | -1.429 | -0.688 | 0.189 | 0.045 |
| H14 | -1.601 | 0.804 | -1.479 | 1.299 | -2.395 | 0.675 |
| H15 | -0.520 | -2.251 | 0.475 | -0.004 | -0.716 | -0.355 |
| H16 | 0.365 | -2.206 | 2.713 | 0.178 | -0.801 | 1.355 |
| H17 | 1.042 | 0.079 | 3.696 | 0.002 | -0.103 | -0.404 |
| H18 | 0.643 | 3.272 | 0.810 | -0.561 | -0.702 | -0.797 |

# CC(=O)N/C=C\C=C\F

Energy above the relaxed shape: 0.220 eV

| atom | x (Å) | y (Å) | z (Å) | Fx (eV/Å) | Fy (eV/Å) | Fz (eV/Å) |
| --- | --- | --- | --- | --- | --- | --- |
| C1 | -1.849 | -1.766 | 1.866 | 0.109 | 1.037 | -1.253 |
| C2 | -1.774 | -1.162 | 0.455 | 0.240 | -0.070 | 0.841 |
| O3 | -2.634 | -1.358 | -0.364 | -0.552 | -0.152 | -0.531 |
| N4 | -0.670 | -0.386 | 0.171 | -0.223 | -0.337 | 0.393 |
| C5 | -0.495 | 0.163 | -1.102 | 3.355 | 0.894 | 2.026 |
| C6 | 0.625 | 0.863 | -1.426 | -0.278 | 0.691 | -0.897 |
| C7 | 1.754 | 1.199 | -0.543 | -1.692 | -1.361 | 0.447 |
| C8 | 2.787 | 1.917 | -0.902 | 0.744 | 0.390 | 0.220 |
| F9 | 3.813 | 2.152 | -0.065 | -0.170 | -0.010 | -0.107 |
| H10 | -1.159 | -1.264 | 2.518 | 0.183 | 0.107 | 0.499 |
| H11 | -2.871 | -1.660 | 2.200 | -0.068 | -0.077 | 0.162 |
| H12 | -1.582 | -2.795 | 1.773 | 0.075 | -0.732 | 0.099 |
| H13 | 0.026 | -0.287 | 0.903 | -0.265 | 0.095 | -0.540 |
| H14 | -1.239 | -0.046 | -1.768 | -1.817 | -0.432 | -1.518 |
| H15 | 0.662 | 1.299 | -2.452 | -0.036 | -0.522 | 0.904 |
| H16 | 1.749 | 0.790 | 0.462 | 0.119 | 0.076 | 0.002 |
| H17 | 2.896 | 2.375 | -1.849 | 0.275 | 0.403 | -0.749 |

# CSC1=C[C@H](c2cccs2)C1

Energy above the relaxed shape: 0.168 eV

| atom | x (Å) | y (Å) | z (Å) | Fx (eV/Å) | Fy (eV/Å) | Fz (eV/Å) |
| --- | --- | --- | --- | --- | --- | --- |
| C1 | 2.714 | -2.355 | 1.761 | 0.015 | 0.012 | 0.025 |
| S2 | 3.175 | -1.217 | 0.447 | -0.015 | 0.018 | -0.004 |
| C3 | 1.738 | -0.260 | 0.419 | 0.002 | -0.007 | 0.013 |
| C4 | 0.573 | -0.245 | 1.095 | 0.020 | -0.013 | -0.005 |
| C5 | 0.037 | 0.961 | 0.346 | 0.011 | 0.012 | 0.010 |
| C6 | -1.202 | 0.771 | -0.460 | 0.008 | 0.100 | 0.048 |
| C7 | -2.201 | 1.672 | -0.709 | 0.029 | 2.398 | 1.029 |
| C8 | -3.212 | 1.161 | -1.569 | -0.098 | 0.087 | -0.027 |
| C9 | -2.963 | -0.123 | -1.955 | 0.020 | 0.020 | 0.026 |
| S10 | -1.508 | -0.718 | -1.273 | -0.015 | 0.017 | 0.002 |
| C11 | 1.398 | 0.936 | -0.442 | 0.000 | -0.015 | 0.019 |
| H12 | 2.530 | -1.808 | 2.684 | 0.002 | -0.009 | -0.014 |
| H13 | 1.828 | -2.917 | 1.478 | -0.017 | -0.008 | -0.007 |
| H14 | 3.548 | -3.037 | 1.903 | 0.004 | -0.001 | -0.003 |
| H15 | 0.149 | -0.855 | 1.879 | -0.004 | -0.002 | 0.002 |
| H16 | -0.074 | 1.860 | 0.955 | -0.011 | -0.003 | -0.008 |
| H17 | -2.205 | 2.767 | -0.248 | 0.017 | -2.592 | -1.092 |
| H18 | -4.083 | 1.718 | -1.881 | 0.034 | -0.020 | 0.013 |
| H19 | -3.560 | -0.754 | -2.591 | -0.008 | -0.003 | -0.007 |
| H20 | 1.287 | 0.729 | -1.505 | 0.000 | -0.001 | -0.018 |
| H21 | 2.029 | 1.812 | -0.296 | 0.004 | 0.011 | -0.002 |

# C=C/C=C(/C(=O)C#CC)C1CCC1

Energy above the relaxed shape: 0.329 eV

| atom | x (Å) | y (Å) | z (Å) | Fx (eV/Å) | Fy (eV/Å) | Fz (eV/Å) |
| --- | --- | --- | --- | --- | --- | --- |
| C1 | -0.340 | -0.409 | 3.673 | -1.052 | -0.371 | -0.530 |
| C2 | 0.252 | 0.021 | 2.549 | -1.677 | -0.893 | 0.034 |
| C3 | -0.337 | -0.267 | 1.249 | 1.394 | 1.062 | -0.081 |
| C4 | 0.189 | 0.141 | 0.060 | -2.204 | -1.209 | -0.335 |
| C5 | -0.605 | -0.276 | -1.168 | 0.358 | 0.078 | 0.322 |
| O6 | -0.240 | -0.002 | -2.295 | 0.140 | 0.161 | -0.138 |
| C7 | -1.828 | -1.064 | -1.019 | 0.612 | 0.530 | 0.194 |
| C8 | -2.847 | -1.703 | -0.992 | 0.311 | -0.327 | 0.297 |
| C9 | -4.015 | -2.532 | -0.883 | -2.137 | 1.188 | -1.446 |
| C10 | 1.407 | 0.914 | -0.147 | 1.883 | -0.237 | 1.275 |
| C11 | 2.566 | 0.357 | -1.053 | -1.085 | 0.414 | -0.610 |
| C12 | 2.872 | 1.827 | -1.457 | -1.305 | -0.498 | 0.326 |
| C13 | 1.433 | 2.205 | -0.942 | 0.501 | 0.074 | -1.102 |
| H14 | -1.299 | -0.947 | 3.672 | 0.545 | 0.108 | -0.296 |
| H15 | 0.024 | -0.205 | 4.640 | 0.598 | 0.318 | 0.840 |
| H16 | 1.102 | 0.622 | 2.627 | 1.286 | 0.648 | -0.016 |
| H17 | -1.264 | -0.790 | 1.271 | -0.511 | -0.455 | -0.134 |
| H18 | -3.825 | -3.575 | -0.917 | 0.487 | -0.886 | 0.058 |
| H19 | -4.587 | -2.303 | 0.021 | 0.110 | -0.042 | -0.164 |
| H20 | -4.689 | -2.311 | -1.788 | 0.799 | -0.328 | 1.367 |
| H21 | 1.879 | 1.117 | 0.849 | -0.417 | -0.122 | -0.735 |
| H22 | 2.148 | -0.226 | -1.885 | 0.198 | 0.300 | 0.207 |
| H23 | 3.329 | -0.210 | -0.572 | 0.556 | -0.350 | 0.420 |
| H24 | 3.612 | 2.261 | -0.816 | 0.551 | 0.252 | 0.247 |
| H25 | 3.082 | 2.018 | -2.494 | 0.166 | 0.110 | -0.300 |
| H26 | 1.354 | 3.124 | -0.391 | -0.181 | 0.357 | 0.227 |
| H27 | 0.712 | 2.173 | -1.758 | 0.077 | 0.119 | 0.070 |

# COCCC(=O)CC1CC1

Energy above the relaxed shape: 1.651 eV

| atom | x (Å) | y (Å) | z (Å) | Fx (eV/Å) | Fy (eV/Å) | Fz (eV/Å) |
| --- | --- | --- | --- | --- | --- | --- |
| C1 | -1.166 | -0.770 | 2.850 | 1.008 | 2.636 | 1.958 |
| O2 | -1.177 | -0.711 | 1.459 | 1.584 | -1.342 | 0.927 |
| C3 | -2.163 | 0.089 | 1.033 | -3.910 | 0.636 | -2.500 |
| C4 | -2.162 | 0.083 | -0.554 | 4.291 | -1.786 | 2.111 |
| C5 | -0.777 | 0.700 | -0.910 | 0.579 | 1.680 | -0.442 |
| O6 | -0.590 | 1.927 | -0.876 | -0.727 | -2.118 | 0.136 |
| C7 | 0.391 | -0.236 | -1.361 | -3.687 | 2.783 | -2.827 |
| C8 | 1.618 | 0.517 | -1.562 | 2.255 | -0.535 | -0.436 |
| C9 | 2.889 | -0.388 | -1.393 | 2.574 | -0.606 | -6.370 |
| C10 | 2.611 | 0.526 | -0.423 | -1.962 | 3.878 | 4.141 |
| H11 | -0.346 | -1.368 | 3.221 | 0.397 | -0.092 | -0.383 |
| H12 | -1.010 | 0.336 | 3.298 | -0.329 | -2.266 | -0.902 |
| H13 | -2.043 | -1.168 | 3.349 | -0.642 | -0.055 | -0.529 |
| H14 | -2.120 | 1.128 | 1.381 | 0.297 | -0.117 | 0.108 |
| H15 | -3.175 | -0.334 | 1.331 | 0.859 | 0.519 | -0.022 |
| H16 | -2.871 | 0.659 | -1.004 | -2.199 | 1.408 | -0.903 |
| H17 | -2.134 | -0.977 | -0.894 | -0.439 | 0.723 | 0.190 |
| H18 | -0.062 | -0.634 | -2.342 | 0.857 | 0.103 | 1.180 |
| H19 | 0.406 | -0.974 | -0.666 | 0.484 | -2.503 | 1.922 |
| H20 | 1.656 | 1.334 | -2.312 | -0.059 | -0.837 | 0.742 |
| H21 | 2.739 | -1.446 | -1.328 | 0.050 | -0.259 | 0.229 |
| H22 | 3.723 | -0.041 | -2.153 | -1.579 | -1.215 | 1.617 |
| H23 | 3.160 | 1.467 | -0.283 | 0.040 | -0.716 | -0.108 |
| H24 | 2.151 | 0.177 | 0.496 | 0.256 | 0.076 | 0.158 |

# C[S@](=O)c1ccc([SiH3])s1

Energy above the relaxed shape: 0.290 eV

| atom | x (Å) | y (Å) | z (Å) | Fx (eV/Å) | Fy (eV/Å) | Fz (eV/Å) |
| --- | --- | --- | --- | --- | --- | --- |
| C1 | 0.864 | -3.080 | 0.091 | -1.832 | 0.970 | 0.193 |
| S2 | 0.432 | -2.155 | 1.626 | -0.663 | -0.286 | -1.076 |
| O3 | -0.889 | -2.694 | 2.042 | 0.403 | 0.243 | 0.116 |
| C4 | 0.072 | -0.618 | 0.761 | -1.800 | 0.120 | 0.549 |
| C5 | -1.246 | -0.078 | 0.744 | 3.108 | -0.410 | -0.633 |
| C6 | -1.209 | 1.161 | 0.063 | -2.165 | 0.749 | 0.452 |
| C7 | 0.018 | 1.566 | -0.333 | 1.151 | 1.212 | -0.869 |
| Si8 | 0.457 | 3.179 | -1.188 | 0.708 | -0.503 | -0.080 |
| S9 | 1.234 | 0.409 | 0.020 | -0.498 | -0.334 | 0.405 |
| H10 | 1.694 | -2.578 | -0.332 | 0.943 | 0.336 | -0.570 |
| H11 | -0.023 | -3.048 | -0.603 | 0.892 | -0.068 | 0.855 |
| H12 | 1.099 | -4.060 | 0.417 | 0.228 | -0.986 | 0.119 |
| H13 | -2.079 | -0.571 | 1.165 | -0.596 | -0.388 | 0.336 |
| H14 | -2.116 | 1.809 | -0.073 | 1.029 | -0.776 | 0.103 |
| H15 | 1.399 | 4.035 | -0.390 | -0.345 | -0.334 | -0.182 |
| H16 | 1.113 | 2.854 | -2.492 | -0.105 | 0.140 | 0.311 |
| H17 | -0.786 | 3.872 | -1.442 | -0.456 | 0.314 | -0.032 |

# C#CN(C(=O)O)[N+](=O)[O-]

Energy above the relaxed shape: 0.971 eV

| atom | x (Å) | y (Å) | z (Å) | Fx (eV/Å) | Fy (eV/Å) | Fz (eV/Å) |
| --- | --- | --- | --- | --- | --- | --- |
| C1 | -0.368 | -1.688 | 1.831 | -0.720 | -3.170 | 3.425 |
| C2 | -0.322 | -0.922 | 0.952 | 1.239 | 3.152 | -2.970 |
| N3 | -0.005 | -0.019 | -0.023 | 0.960 | 1.186 | 1.497 |
| C4 | -0.505 | -0.194 | -1.282 | 0.022 | -2.314 | -0.273 |
| O5 | -1.044 | -1.222 | -1.514 | -1.410 | -1.435 | -0.152 |
| O6 | -0.239 | 0.644 | -2.191 | 0.886 | 3.375 | -1.831 |
| N7 | 0.804 | 1.181 | 0.318 | -2.810 | -4.975 | 8.752 |
| O8 | 0.946 | 1.993 | -0.456 | 1.678 | 4.754 | -4.860 |
| O9 | 1.008 | 1.251 | 1.558 | 0.425 | -0.256 | -2.623 |
| H10 | -0.552 | -2.421 | 2.606 | 0.202 | 0.589 | -0.522 |
| H11 | 0.218 | 1.452 | -1.840 | -0.472 | -0.907 | -0.443 |